Calculated conformers (gas phase, atoms numbered as in the SMILES, hydrogens last, from a machine-learned potential, ±0.004 eV):

C=C[C@H](OC(=O)CC1CCC1)c1ccc(C)cc1

| conformer | shape | energy above the lowest (eV) |
| --- | --- | --- |
| 1 | C1-C2-C3-O4 0°; C2-C3-O4-C5 159°; C3-O4-C5-O6 -12°; O4-C5-C7-C8 -70°; C5-C7-C8-C9 -58° | 0.000 |
| 2 | C1-C2-C3-O4 0°; C2-C3-O4-C5 158°; C3-O4-C5-O6 -9°; O4-C5-C7-C8 -79°; C5-C7-C8-C9 67° | 0.008 |
| 3 | C1-C2-C3-O4 0°; C2-C3-O4-C5 153°; C3-O4-C5-O6 -4°; O4-C5-C7-C8 -178°; C5-C7-C8-C9 174° | 0.028 |
| 4 | C1-C2-C3-O4 -1°; C2-C3-O4-C5 154°; C3-O4-C5-O6 -2°; O4-C5-C7-C8 -172°; C5-C7-C8-C9 175° | 0.028 |
| 5 | C1-C2-C3-O4 0°; C2-C3-O4-C5 158°; C3-O4-C5-O6 -4°; O4-C5-C7-C8 168°; C5-C7-C8-C9 -70° | 0.030 |

C=C[C@H](OC(=O)CC1CCC1)c1ccc(Cl)cc1

| conformer | shape | energy above the lowest (eV) |
| --- | --- | --- |
| 1 | C1-C2-C3-O4 0°; C2-C3-O4-C5 159°; C3-O4-C5-O6 -8°; O4-C5-C7-C8 -78°; C5-C7-C8-C9 -38° | 0.000 |
| 2 | C1-C2-C3-O4 135°; C2-C3-O4-C5 155°; C3-O4-C5-O6 -4°; O4-C5-C7-C8 -102°; C5-C7-C8-C9 69° | 0.012 |
| 3 | C1-C2-C3-O4 0°; C2-C3-O4-C5 154°; C3-O4-C5-O6 -3°; O4-C5-C7-C8 -176°; C5-C7-C8-C9 174° | 0.014 |
| 4 | C1-C2-C3-O4 1°; C2-C3-O4-C5 153°; C3-O4-C5-O6 -3°; O4-C5-C7-C8 160°; C5-C7-C8-C9 -70° | 0.016 |
| 5 | C1-C2-C3-O4 132°; C2-C3-O4-C5 155°; C3-O4-C5-O6 -4°; O4-C5-C7-C8 179°; C5-C7-C8-C9 68° | 0.030 |

C=C[C@H](OC(=O)C[C@@H]1CO1)B(O)O

| conformer | shape | energy above the lowest (eV) |
| --- | --- | --- |
| 1 | C1-C2-C3-O4 -138°; C2-C3-O4-C5 -80°; C3-O4-C5-O6 1°; O4-C5-C7-C8 -152°; C5-C7-C8-C9 150° | 0.000 |
| 2 | C1-C2-C3-O4 -126°; C2-C3-O4-C5 -168°; C3-O4-C5-O6 -1°; O4-C5-C7-C8 -68°; C5-C7-C8-C9 -89° | 0.047 |
| 3 | C1-C2-C3-O4 -141°; C2-C3-O4-C5 160°; C3-O4-C5-O6 5°; O4-C5-C7-C8 -78°; C5-C7-C8-C9 -88°; hydrogen bond O12-H···O6 1.92 Å | 0.085 |